**Isomers, calculated (gas phase, 298.15 K)**

C12H24BrClNOPS2Si (±0.3 kcal/mol):

isomer	relative enthalpy (kcal/mol)
CSC[C@@]1(/C=N/O)CSC[C@@]1(Br)[Si](C)(C)[C@H](Cl)P(C)C	0.0
CSC[C@@]1(/C=N/O)CSC[C@]1(Br)[Si](C)(C)[C@H](Cl)P(C)C	0.9
CSC[C@@]1(/C=N/O)CSC[C@]1(Br)[Si](C)(C)[C@@H](Cl)P(C)C	1.0
CSC[C@@]1(/C=N/O)CSC[C@@]1(Br)[Si](C)(C)[C@@H](Cl)P(C)C	1.0

C9H17NO (±0.2 kcal/mol):

isomer	relative enthalpy (kcal/mol)
C=C[C@@H](N)OC/C=C/C(C)C	0.0
C=C[C@@H](N)OC/C=C\C(C)C	0.9

C13H17F3N2 (±0.3 kcal/mol):

isomer	relative enthalpy (kcal/mol)
C/C(=N\C1CCCCC1)c1[nH]ccc1C(F)(F)F	0.0
C/C(=N/C1CCCCC1)c1[nH]ccc1C(F)(F)F	4.5

C8H13FO (±0.2 kcal/mol):

isomer	relative enthalpy (kcal/mol)
COC/C(=C/CF)C1CC1	0.0
COC/C(=C\CF)C1CC1	0.2

C19H33ClO (±0.3 kcal/mol):

isomer	relative enthalpy (kcal/mol)
CCO[C@@H]1C[C@@]2(C(C)(C)C)CCCC[C@@H]2[C@H]2C[C@H](Cl)C[C@H]21	0.0
CCO[C@@H]1C[C@@]2(C(C)(C)C)CCCC[C@@H]2[C@H]2C[C@@H](Cl)C[C@H]21	0.8
CCO[C@@H]1C[C@@]2(C(C)(C)C)CCCC[C@@H]2[C@H]2C[C@H](Cl)C[C@@H]21	4.2
CCO[C@@H]1C[C@@]2(C(C)(C)C)CCCC[C@@H]2[C@@H]2C[C@H](Cl)C[C@@H]21	10.5

C6H13N2P (±0.4 kcal/mol):

isomer	relative enthalpy (kcal/mol)
CP(C)C[C@@H](C#N)CN	0.0
CP(C)[C@@H](CN)CC#N	0.9
CP(C)/C=C/C=N/CN	18.3

C13H16O2 (±0.2 kcal/mol):

isomer	relative enthalpy (kcal/mol)
COC(=O)[C@@H]1CC[C@H]1c1ccc(C)cc1	0.0
COC(=O)[C@@H]1CC[C@@H]1c1ccc(C)cc1	0.0

C6H9ClO (±0.18 kcal/mol):

isomer	relative enthalpy (kcal/mol)
Cl[C@@]12CC[C@@H]1COC2	0.0
Cl[C@@]12CC[C@H]1COC2	25.8